## Calculated proton affinities (isolated molecules, 298.15 K, machine-learned potential, ±0.5 kcal/mol)

### COC(=O)C(N)C(=O)OCCO

| ion formed | atom | proton affinity (kcal/mol) |
| --- | --- | --- |
| COC(=O)C([NH3+])C(=O)OCCO | N | 223.8 |
| COC(=[OH+])C(N)C(=O)OCCO | O | 210.9 |
| COC(=O)C(N)C(=[OH+])OCCO | O | 210.6 |

### COC(=O)C(N)C(=O)OCCc1ccccc1

| ion formed | atom | proton affinity (kcal/mol) |
| --- | --- | --- |
| COC(=O)C([NH3+])C(=O)OCCc1ccccc1 | N | 226.6 |
| COC(=[OH+])C(N)C(=O)OCCc1ccccc1 | O | 213.7 |
| COC(=O)C(N)C(=[OH+])OCCc1ccccc1 | O | 211.1 |

### COC(=O)C(N)C(=O)OCCl

| ion formed | atom | proton affinity (kcal/mol) |
| --- | --- | --- |
| COC(=O)C([NH3+])C(=O)OCCl | N | 217.2 |
| COC(=[OH+])C(N)C(=O)OCCl | O | 206.8 |
| COC(=O)C(N)C(=[OH+])OCCl | O | 201.0 |

### COC(=O)C(N)C(=O)OCF

| ion formed | atom | proton affinity (kcal/mol) |
| --- | --- | --- |
| COC(=O)C([NH3+])C(=O)OCF | N | 216.9 |
| COC(=[OH+])C(N)C(=O)OCF | O | 206.5 |

### COC(=O)C(N)C(=O)OCNC(C)=O

| ion formed | atom | proton affinity (kcal/mol) |
| --- | --- | --- |
| COC(=O)C([NH3+])C(=O)OCNC(C)=O | N | 226.5 |
| COC(=O)C(N)C(=O)OCNC(C)=[OH+] | O | 217.1 |
| COC(=[OH+])C(N)C(=O)OCNC(C)=O | O | 213.8 |

### COC(=O)C(N)C(=O)OCS

| ion formed | atom | proton affinity (kcal/mol) |
| --- | --- | --- |
| COC(=O)C([NH3+])C(=O)OCS | N | 219.2 |
| COC(=[OH+])C(N)C(=O)OCS | O | 205.4 |
| COC(=O)C(N)C(=O)OC[SH2+] | S | 192.6 |